Enthalpies of isomers, computed (isolated molecules, 298.15 K, machine-learned potential, ±1.1 kJ/mol)

**C11H17N**

| isomer | ΔH relative to the lowest isomer listed (kJ/mol) |
| --- | --- |
| CN(C)/C=C/C=C/C=C/C1CC1 | 0.0 |
| CN(C)/C=C/C=C\C=C/C1CC1 | 3.6 |
| CN(C)/C=C/C=C\C=C\C1CC1 | 4.0 |
| CN(C)/C=C/C=C/C=C\C1CC1 | 4.9 |

**C9H10FN**

| isomer | ΔH relative to the lowest isomer listed (kJ/mol) |
| --- | --- |
| C[N@]1C[C@H]1c1ccc(F)cc1 | 0.0 |
| C[N@]1C[C@@H]1c1ccc(F)cc1 | 14.2 |

**C17H19N3OS**

| isomer | ΔH relative to the lowest isomer listed (kJ/mol) |
| --- | --- |
| c1cnc2c(N[C@H]3CO[C@H]4CN[C@H]5CCS[C@]534)cccc2c1 | 0.0 |
| c1cnc2c(N[C@H]3CO[C@H]4CN[C@H]5CCS[C@@]534)cccc2c1 | 5.6 |

**C14H15N5O3**

| isomer | ΔH relative to the lowest isomer listed (kJ/mol) |
| --- | --- |
| C#C[C@H](CCC[C@@H]1CCc2oncc21)OC(=O)c1nn[nH]n1 | 0.0 |
| C#C[C@H](CCC[C@H]1CCc2oncc21)OC(=O)c1nn[nH]n1 | 10.0 |

**C5H10O3Si**

| isomer | ΔH relative to the lowest isomer listed (kJ/mol) |
| --- | --- |
| COC(=O)/C=C/[C@H](O)[SiH3] | 0.0 |
| COC(=O)/C=C\[C@H](O)[SiH3] | 2.2 |

**C16H22F3NO2Si**

| isomer | ΔH relative to the lowest isomer listed (kJ/mol) |
| --- | --- |
| C[Si](C)(C)c1cc(O)c(/N=C/[C@H]2CC[C@](F)(C(F)F)C2)c(O)c1 | 0.0 |
| C[Si](C)(C)c1cc(O)c(/N=C/[C@H]2CC[C@@](F)(C(F)F)C2)c(O)c1 | 1.4 |
| C[Si](C)(C)c1cc(O)c(/N=C\[C@H]2CC[C@](F)(C(F)F)C2)c(O)c1 | 9.2 |
| C[Si](C)(C)c1cc(O)c(/N=C\[C@H]2CC[C@@](F)(C(F)F)C2)c(O)c1 | 12.0 |